A molecule relaxed and distorted: computed positions (Å); atoms in the order of the SMILES, hydrogens last

**CCC[C@H](CN)C(N)=O**

Relaxed:
{"atoms": ["C", "C", "C", "C", "C", "N", "C", "N", "O", "H", "H", "H", "H", "H", "H", "H", "H", "H", "H", "H", "H", "H", "H"],
 "positions": [[0.618, 0.563, -2.682], [1.213, -0.299, -1.577], [0.947, 0.239, -0.173], [-0.538, 0.343, 0.196], [-0.733, 0.965, 1.581], [-0.012, 0.24, 2.637], [-1.228, -1.001, 0.016], [-1.035, -1.895, 1.014], [-1.868, -1.258, -0.991], [-0.47, 0.548, -2.649], [0.954, 1.598, -2.594], [0.921, 0.198, -3.662], [2.294, -0.374, -1.711], [0.816, -1.312, -1.657], [1.45, -0.406, 0.55], [1.389, 1.236, -0.079], [-1.031, 1.003, -0.519], [-0.434, 2.017, 1.52], [-1.793, 0.945, 1.834], [-0.304, 0.578, 3.543], [0.981, 0.422, 2.569], [-0.621, -1.578, 1.881], [-1.517, -2.773, 0.955]]}

0.250 eV higher:
{"atoms": ["C", "C", "C", "C", "C", "N", "C", "N", "O", "H", "H", "H", "H", "H", "H", "H", "H", "H", "H", "H", "H", "H", "H"],
 "positions": [[0.618, 0.563, -2.682], [1.213, -0.299, -1.577], [0.947, 0.239, -0.173], [-0.538, 0.343, 0.196], [-0.818, 0.963, 1.602], [-0.012, 0.24, 2.637], [-1.228, -1.001, 0.016], [-1.035, -1.895, 1.014], [-1.868, -1.258, -0.991], [-0.47, 0.548, -2.649], [0.954, 1.598, -2.594], [0.921, 0.198, -3.662], [2.294, -0.374, -1.711], [0.816, -1.312, -1.657], [1.45, -0.406, 0.55], [1.389, 1.236, -0.079], [-1.031, 1.003, -0.519], [-0.434, 2.017, 1.52], [-1.793, 0.945, 1.834], [-0.304, 0.578, 3.543], [0.981, 0.422, 2.569], [-0.621, -1.578, 1.881], [-1.517, -2.773, 0.955]]}